**Bond lengths and angles of O=S(=O)(Nc1cncnc1)[C@]12CSCC[C@H]1CCCCN2, computed (isolated molecules, atoms numbered as in the SMILES, hydrogens last)**

bond: length (Å)
O1=S2: 1.429
S2=O3: 1.429
S2-N4: 1.647
N4-C5: 1.414
C5:C6: 1.389
C6:N7: 1.329
N7:C8: 1.334
C8:N9: 1.331
N9:C10: 1.334
S2-C11: 1.840
C11-C12: 1.539
C12-S13: 1.801
S13-C14: 1.824
C14-C15: 1.528
C15-C16: 1.534
C16-C17: 1.534
C17-C18: 1.526
C18-C19: 1.519
C19-C20: 1.519
C20-N21: 1.464
C10:C5: 1.390
C16-C11: 1.569
N21-C11: 1.443
N4-H22: 1.010
C6-H23: 1.084
C8-H24: 1.081
C10-H25: 1.081
C12-H26: 1.086
C12-H27: 1.090
C14-H28: 1.088
C14-H29: 1.089
C15-H30: 1.092
C15-H31: 1.089
C16-H32: 1.093
C17-H33: 1.092
C17-H34: 1.093
C18-H35: 1.094
C18-H36: 1.091
C19-H37: 1.095
C19-H38: 1.092
C20-H39: 1.088
C20-H40: 1.092
N21-H41: 1.013

angle: value (degrees)
O1-S2-O3: 120.6
O1-S2-N4: 106.5
O1-S2-C11: 108.7
O3-S2-N4: 105.6
O3-S2-C11: 107.7
N4-S2-C11: 107.0
S2-N4-C5: 122.8
N4-C5-C6: 121.4
N4-C5-C10: 121.7
C6-C5-C10: 116.9
C5-C6-N7: 122.3
C6-N7-C8: 115.9
N7-C8-N9: 126.9
C8-N9-C10: 116.5